Bond dissociation enthalpies, calculated (gas phase, 298.15 K, some bonds left out, machine-learned potential, ±0.02 eV):

**N#CC1CCC(Nc2ccc(C=O)c([N+](=O)[O-])c2Cl)(C(=O)O)C1**

bond,radicals formed,bond dissociation enthalpy (eV)
C-C,[C]#N + O=Cc1ccc(NC2(C(=O)O)C[CH]CC2)c(Cl)c1[N+](=O)[O-],5.031
C-N,N#CC1CC[C](C(=O)O)C1 + [NH]c1ccc(C=O)c([N+](=O)[O-])c1Cl,2.830
C-N,N#CC1CCC([NH])(C(=O)O)C1 + O=Cc1cc[c]c(Cl)c1[N+](=O)[O-],4.557
C-C,N#CC1CCC(Nc2cc[c]c([N+](=O)[O-])c2Cl)(C(=O)O)C1 + formyl radical ([CH]=O),4.361
C-Cl,N#CC1CCC(Nc2[c]c([N+](=O)[O-])c(C=O)cc2)(C(=O)O)C1 + chlorine atom ([Cl]),4.101
C-C,N#CC1CC[C](Nc2ccc(C=O)c([N+](=O)[O-])c2Cl)C1 + O=[C]O,3.522
C-O,N#CC1CCC([C]=O)(Nc2ccc(C=O)c([N+](=O)[O-])c2Cl)C1 + hydroxyl radical ([OH]),4.719
C-H,N#C[C]1CCC(Nc2ccc(C=O)c([N+](=O)[O-])c2Cl)(C(=O)O)C1 + hydrogen atom ([H]),3.846
C-H,N#CC1[CH]CC(Nc2ccc(C=O)c([N+](=O)[O-])c2Cl)(C(=O)O)C1 + hydrogen atom ([H]),4.266
C-H,N#CC1C[CH]C(Nc2ccc(C=O)c([N+](=O)[O-])c2Cl)(C(=O)O)C1 + hydrogen atom ([H]),4.270
N-H,N#CC1CCC([N]c2ccc(C=O)c([N+](=O)[O-])c2Cl)(C(=O)O)C1 + hydrogen atom ([H]),4.062
C-H,N#CC1CCC(Nc2[c]cc(C=O)c([N+](=O)[O-])c2Cl)(C(=O)O)C1 + hydrogen atom ([H]),4.891
C-H,N#CC1CCC(Nc2c[c]c(C=O)c([N+](=O)[O-])c2Cl)(C(=O)O)C1 + hydrogen atom ([H]),4.987
C-H,N#CC1CCC(Nc2ccc([C]=O)c([N+](=O)[O-])c2Cl)(C(=O)O)C1 + hydrogen atom ([H]),3.967
O-H,N#CC1CCC(Nc2ccc(C=O)c([N+](=O)[O-])c2Cl)(C([O])=O)C1 + hydrogen atom ([H]),4.784
C-H,N#CC1[CH]C(Nc2ccc(C=O)c([N+](=O)[O-])c2Cl)(C(=O)O)CC1 + hydrogen atom ([H]),4.305

**N#CC1CCC(S)CS1**

bond,radicals formed,bond dissociation enthalpy (eV)
C-C,[C]#N + SC1CC[CH]SC1,4.863
C-S,N#CC1CC[CH]CS1 + sulfanyl radical ([SH]),3.210
C-H,N#C[C]1CCC(S)CS1 + hydrogen atom ([H]),3.757
C-H,N#CC1[CH]CC(S)CS1 + hydrogen atom ([H]),4.295
C-H,N#CC1C[CH]C(S)CS1 + hydrogen atom ([H]),4.299
C-H,N#CC1CC[C](S)CS1 + hydrogen atom ([H]),4.045
S-H,N#CC1CCC([S])CS1 + hydrogen atom ([H]),3.823
C-H,N#CC1CCC(S)[CH]S1 + hydrogen atom ([H]),4.117

**N#CC1CCC2CCCC12**

bond,radicals formed,bond dissociation enthalpy (eV)
C-C,[C]#N + [CH]1CCC2CCCC12,5.212
C-H,N#C[C]1CCC2CCCC12 + hydrogen atom ([H]),3.890
C-H,N#CC1[CH]CC2CCCC12 + hydrogen atom ([H]),4.373
C-H,N#CC1C[CH]C2CCCC12 + hydrogen atom ([H]),4.264
C-H,N#CC1CC[C]2CCCC21 + hydrogen atom ([H]),4.237
C-H,N#CC1CCC2[CH]CCC12 + hydrogen atom ([H]),4.268
C-H,N#CC1CCC2C[CH]CC12 + hydrogen atom ([H]),4.295
C-H,N#CC1CCC2CC[CH]C12 + hydrogen atom ([H]),4.258
C-H,N#CC1CCC2CCC[C]12 + hydrogen atom ([H]),4.265

**N#CC1CCCC(Cl)S1**

bond,radicals formed,bond dissociation enthalpy (eV)
C-C,[C]#N + ClC1CCC[CH]S1,4.823
C-Cl,N#CC1CCC[CH]S1 + chlorine atom ([Cl]),3.350
C-H,N#C[C]1CCCC(Cl)S1 + hydrogen atom ([H]),3.734
C-H,N#CC1[CH]CCC(Cl)S1 + hydrogen atom ([H]),4.302
C-H,N#CC1C[CH]CC(Cl)S1 + hydrogen atom ([H]),4.324
C-H,N#CC1CC[CH]C(Cl)S1 + hydrogen atom ([H]),4.290
C-H,N#CC1CCC[C](Cl)S1 + hydrogen atom ([H]),4.022